## Conformers, computed (isolated molecules, atoms numbered as in the SMILES, hydrogens last, machine-learned potential, ±0.004 eV)

### C#C[C@H]1[C@H](C(N)=O)CCC[C@@H]1OCCS[C@H]1CCCNCC1

conformer	shape	ΔE (eV)
1	C3-C4-C5-N6 -141°; C4-C5-N6-H26 18°; C10-C11-O12-C13 163°; C11-O12-C13-C14 -177°; O12-C13-C14-S15 -173°; C2 on C3 axial; C5 on C4 axial; O12 on C11 axial	0.000
2	C3-C4-C5-N6 -135°; C4-C5-N6-H26 24°; C10-C11-O12-C13 162°; C11-O12-C13-C14 -160°; O12-C13-C14-S15 -66°; C2 on C3 axial; C5 on C4 axial; O12 on C11 axial	0.038
3	C3-C4-C5-N6 7°; C4-C5-N6-H26 -176°; C10-C11-O12-C13 93°; C11-O12-C13-C14 -80°; O12-C13-C14-S15 -43°; C2 on C3 axial; C5 on C4 axial; O12 on C11 axial; hydrogen bond N6-H···O12 1.94 Å	0.195
4	C3-C4-C5-N6 12°; C4-C5-N6-H26 -37°; C10-C11-O12-C13 76°; C11-O12-C13-C14 175°; O12-C13-C14-S15 -60°; C2 on C3 axial; C5 on C4 axial; O12 on C11 axial; hydrogen bond N6-H···O12 2.06 Å	0.199
5	C3-C4-C5-N6 34°; C4-C5-N6-H26 -179°; C10-C11-O12-C13 102°; C11-O12-C13-C14 78°; O12-C13-C14-S15 48°; C2 on C3 axial; C5 on C4 axial; O12 on C11 axial	0.261

### C#C[C@H]1[C@H](OCCS[C@H]2CCCNCC2)CCC[C@H]1C(N)=O

conformer	shape	ΔE (eV)
1	C3-C4-O5-C6 107°; C4-O5-C6-C7 -167°; O5-C6-C7-S8 -178°; C6-C7-S8-C9 -95°; C7-S8-C9-C10 -58°; C2 on C3 equatorial; O5 on C4 equatorial; C20 on C19 axial	0.000
2	C3-C4-O5-C6 87°; C4-O5-C6-C7 -146°; O5-C6-C7-S8 76°; C6-C7-S8-C9 77°; C7-S8-C9-C10 65°; C2 on C3 axial; O5 on C4 axial; C20 on C19 equatorial	0.036
3	C3-C4-O5-C6 144°; C4-O5-C6-C7 -82°; O5-C6-C7-S8 -178°; C6-C7-S8-C9 98°; C7-S8-C9-C10 176°; C2 on C3 equatorial; O5 on C4 equatorial; C20 on C19 axial	0.121
4	C3-C4-O5-C6 168°; C4-O5-C6-C7 -163°; O5-C6-C7-S8 -69°; C6-C7-S8-C9 114°; C7-S8-C9-C10 -71°; C2 on C3 equatorial; O5 on C4 equatorial; C20 on C19 axial	0.134
5	C3-C4-O5-C6 145°; C4-O5-C6-C7 -84°; O5-C6-C7-S8 176°; C6-C7-S8-C9 -82°; C7-S8-C9-C10 96°; C2 on C3 equatorial; O5 on C4 equatorial; C20 on C19 axial	0.158

### C#C[C@H]1[C@@H](OCCS[C@H]2CCCNCC2)CCC[C@@H]1C(N)=O

conformer	shape	ΔE (eV)
1	C3-C4-O5-C6 -163°; C4-O5-C6-C7 -171°; O5-C6-C7-S8 60°; C6-C7-S8-C9 62°; C7-S8-C9-C10 60°; C2 on C3 equatorial; O5 on C4 axial; C20 on C19 equatorial	0.000
2	C3-C4-O5-C6 -91°; C4-O5-C6-C7 -156°; O5-C6-C7-S8 -57°; C6-C7-S8-C9 -55°; C7-S8-C9-C10 -49°; C2 on C3 equatorial; O5 on C4 axial; C20 on C19 equatorial	0.081
3	C3-C4-O5-C6 -151°; C4-O5-C6-C7 81°; O5-C6-C7-S8 -154°; C6-C7-S8-C9 75°; C7-S8-C9-C10 69°; C2 on C3 axial; O5 on C4 equatorial; C20 on C19 axial	0.106
4	C3-C4-O5-C6 -151°; C4-O5-C6-C7 -167°; O5-C6-C7-S8 76°; C6-C7-S8-C9 -168°; C7-S8-C9-C10 -68°; C2 on C3 axial; O5 on C4 equatorial; C20 on C19 axial	0.250
5	C3-C4-O5-C6 -155°; C4-O5-C6-C7 175°; O5-C6-C7-S8 -180°; C6-C7-S8-C9 177°; C7-S8-C9-C10 162°	0.260

### COC(=O)c1cccc2cc(Br)[nH]c12

conformer	shape	ΔE (eV)
1	C1-O2-C3-O4 0°; O2-C3-C5-C6 -1°; hydrogen bond N13-H···O4 2.17 Å	0.000
2	C1-O2-C3-O4 0°; O2-C3-C5-C6 -179°	0.083

### CC(=O)CC(=O)CC(=O)CCO

conformer	shape	ΔE (eV)
1	C1-C2-C4-C5 -164°; C2-C4-C5-O6 -102°; C4-C5-C7-C8 -37°; C5-C7-C8-O9 56°; C7-C8-C10-C11 86°; hydrogen bond O12-H···O3 2.00 Å	0.000
2	C1-C2-C4-C5 -178°; C2-C4-C5-O6 134°; C4-C5-C7-C8 -25°; C5-C7-C8-O9 -34°; C7-C8-C10-C11 177°; hydrogen bond O12-H···O9 2.20 Å	0.011
3	C1-C2-C4-C5 95°; C2-C4-C5-O6 -26°; C4-C5-C7-C8 -151°; C5-C7-C8-O9 -108°; C7-C8-C10-C11 -49°; hydrogen bond O12-H···O3 1.99 Å	0.027
4	C1-C2-C4-C5 -96°; C2-C4-C5-O6 97°; C4-C5-C7-C8 -76°; C5-C7-C8-O9 9°; C7-C8-C10-C11 -175°; hydrogen bond O12-H···O9 2.18 Å	0.044
5	C1-C2-C4-C5 177°; C2-C4-C5-O6 -107°; C4-C5-C7-C8 177°; C5-C7-C8-O9 -104°; C7-C8-C10-C11 -173°; hydrogen bond O12-H···O9 2.15 Å	0.061

### CC[C@H]1CCCC[C@H]2CCC[C@@H]21

conformer	shape	ΔE (eV)
1	C1-C2-C3-C4 71°	0.000
2	C1-C2-C3-C4 -65°	0.047
3	C1-C2-C3-C4 176°	0.048
4	C1-C2-C3-C4 56°	0.079
5	C1-C2-C3-C4 -70°	0.101